Calculated bonds broken and formed (isolated molecules, 298.15 K, bond dissociation enthalpies in kcal/mol, machine-learned potential, ±0.5 kcal/mol)

N#CCC=CCO + N → N#CCC=CCN + O; broken C-O in N#CCC=CCO 79.7, N-H in N 107.2; formed C-N in N#CCC=CCN 71.6, O-H in O 118.6; ΔH 186.9 - 190.2 = -3.3 kcal/mol

OCC=CCO + OO → OCC=CCOO + O; broken O-H in OCC=CCO 105.5, O-O in OO 50.1; formed O-O in OCC=CCOO 44.8, H-O in O 118.6; ΔH 155.6 - 163.4 = -7.8 kcal/mol

C#CCC=CCOO + ClCl → C#CCCl + OOCC=CCl; broken C-C in C#CCC=CCOO 90.5, Cl-Cl in ClCl 57.8; formed C-Cl in C#CCCl 69.6, C-Cl in OOCC=CCl 95.3; ΔH 148.3 - 164.9 = -16.6 kcal/mol